Calculated positions (Å) and forces (kJ/mol/Å, ±0.9), distorted molecules. Atoms in the order of the SMILES, hydrogens last

CC(=O)O[C@H](Cl)CCN

Energy above the relaxed shape: 24.8 kJ/mol

atom x y z Fx Fy Fz
C1 -2.453 0.965 -1.329 32.2 -320.4 51.8
C2 -1.526 0.518 -0.186 -32.8 131.1 -142.0
O3 -1.785 -0.281 0.652 -22.6 -82.6 78.8
O4 -0.347 1.193 -0.265 -33.9 -18.2 -16.8
C5 0.584 0.954 0.770 -74.9 107.4 82.7
Cl6 1.063 2.591 1.383 4.8 -25.8 -17.0
C7 1.756 0.216 0.253 36.3 -86.4 130.7
C8 1.377 -1.191 -0.143 19.4 -107.7 -187.1
N9 0.873 -1.956 0.968 -22.5 -74.4 56.3
H10 -2.693 1.957 -1.232 -34.3 235.2 17.7
H11 -3.390 0.364 -1.276 81.0 36.9 -8.8
H12 -1.929 0.781 -2.267 -14.8 12.6 0.0
H13 0.070 0.518 1.635 32.2 -19.1 -43.6
H14 2.198 0.762 -0.538 37.3 47.9 -86.7
H15 2.476 0.145 1.079 -7.1 4.8 -22.6
H16 0.673 -1.194 -1.023 38.9 27.8 63.1
H17 2.269 -1.733 -0.550 -48.7 60.7 45.5
H18 -0.099 -1.731 1.161 13.9 -7.0 -5.5
H19 0.926 -2.967 0.797 -4.4 77.0 3.3

FC(F)(F)c1ccc([SiH3])cc1

Energy above the relaxed shape: 17.3 kJ/mol

atom x y z Fx Fy Fz
F1 0.872 -3.106 1.649 22.8 -12.0 47.3
C2 0.390 -2.887 0.448 -74.4 -115.1 -183.4
F3 -0.780 -3.595 0.332 80.9 54.9 33.8
F4 1.234 -3.464 -0.462 -30.4 39.3 79.2
C5 0.181 -1.445 0.139 -87.7 -8.6 88.0
C6 -1.041 -0.854 0.505 -31.0 -12.5 12.5
C7 -1.222 0.511 0.333 215.3 -67.5 -60.8
C8 -0.158 1.300 -0.171 -52.2 30.5 10.9
Si9 -0.414 3.153 -0.436 65.4 -44.8 -77.8
C10 1.048 0.690 -0.497 -31.8 -92.7 10.6
C11 1.224 -0.698 -0.341 -18.7 96.1 -24.0
H12 -1.856 -1.454 0.934 51.8 19.0 -31.4
H13 -2.123 0.966 0.575 -147.1 62.3 45.5
H14 -0.937 3.376 -1.827 14.4 1.3 42.9
H15 -1.360 3.675 0.525 -35.0 17.0 35.6
H16 0.912 3.821 -0.293 -30.0 -6.6 -4.3
H17 1.852 1.253 -0.907 48.1 43.9 -15.3
H18 2.137 -1.186 -0.611 39.5 -4.5 -9.1